Computed bond dissociation enthalpies (gas phase, 298.15 K, ±2 kJ/mol)

CC(=O)OC=NOC(=O)Cc1ccncc1:

{"bond": "N-O", "radicals_formed": "CC(=O)OC=[N] + [O]C(=O)Cc1ccncc1", "bond_dissociation_enthalpy_kj_per_mol": 223}
{"bond": "C-O", "radicals_formed": "C[C]=O + [O]C=NOC(=O)Cc1ccncc1", "bond_dissociation_enthalpy_kj_per_mol": 318}
{"bond": "C-O", "radicals_formed": "CC(=O)OC=N[O] + O=[C]Cc1ccncc1", "bond_dissociation_enthalpy_kj_per_mol": 318}
{"bond": "C-C", "radicals_formed": "CC(=O)OC=NO[C]=O + [CH2]c1ccncc1", "bond_dissociation_enthalpy_kj_per_mol": 332}
{"bond": "C-H", "radicals_formed": "CC(=O)OC=NOC(=O)[CH]c1ccncc1 + [H]", "bond_dissociation_enthalpy_kj_per_mol": 364}
{"bond": "C-O", "radicals_formed": "CC([O])=O + [CH]=NOC(=O)Cc1ccncc1", "bond_dissociation_enthalpy_kj_per_mol": 399}
{"bond": "C-C", "radicals_formed": "[CH3] + O=[C]OC=NOC(=O)Cc1ccncc1", "bond_dissociation_enthalpy_kj_per_mol": 404}
{"bond": "C-C", "radicals_formed": "[CH2]C(=O)ON=COC(C)=O + [c]1ccncc1", "bond_dissociation_enthalpy_kj_per_mol": 415}
{"bond": "C-H", "radicals_formed": "[CH2]C(=O)OC=NOC(=O)Cc1ccncc1 + [H]", "bond_dissociation_enthalpy_kj_per_mol": 417}
{"bond": "C-H", "radicals_formed": "CC(=O)OC=NOC(=O)Cc1c[c]ncc1 + [H]", "bond_dissociation_enthalpy_kj_per_mol": 449}
{"bond": "C-H", "radicals_formed": "CC(=O)O[C]=NOC(=O)Cc1ccncc1 + [H]", "bond_dissociation_enthalpy_kj_per_mol": 462}
{"bond": "C-H", "radicals_formed": "CC(=O)OC=NOC(=O)Cc1[c]cncc1 + [H]", "bond_dissociation_enthalpy_kj_per_mol": 475}

CC(=O)OC=NOC(C)=O:

{"bond": "N-O", "radicals_formed": "CC(=O)OC=[N] + CC([O])=O", "bond_dissociation_enthalpy_kj_per_mol": 219}
{"bond": "C-O", "radicals_formed": "C[C]=O + CC(=O)ON=C[O]", "bond_dissociation_enthalpy_kj_per_mol": 314}
{"bond": "C-O", "radicals_formed": "CC(=O)OC=N[O] + C[C]=O", "bond_dissociation_enthalpy_kj_per_mol": 317}
{"bond": "C-C", "radicals_formed": "CC(=O)OC=NO[C]=O + [CH3]", "bond_dissociation_enthalpy_kj_per_mol": 388}
{"bond": "C-O", "radicals_formed": "CC([O])=O + [CH]=NOC(C)=O", "bond_dissociation_enthalpy_kj_per_mol": 398}
{"bond": "C-C", "radicals_formed": "[CH3] + CC(=O)ON=CO[C]=O", "bond_dissociation_enthalpy_kj_per_mol": 406}
{"bond": "C-H", "radicals_formed": "[CH2]C(=O)OC=NOC(C)=O + [H]", "bond_dissociation_enthalpy_kj_per_mol": 411}
{"bond": "C-H", "radicals_formed": "[CH2]C(=O)ON=COC(C)=O + [H]", "bond_dissociation_enthalpy_kj_per_mol": 418}
{"bond": "C-H", "radicals_formed": "CC(=O)O[C]=NOC(C)=O + [H]", "bond_dissociation_enthalpy_kj_per_mol": 461}

CC(=O)OCC(=O)ON=CC(F)(F)F:

{"bond": "N-O", "radicals_formed": "CC(=O)OCC([O])=O + [N]=CC(F)(F)F", "bond_dissociation_enthalpy_kj_per_mol": 220}
{"bond": "C-O", "radicals_formed": "CC(=O)OC[C]=O + [O]N=CC(F)(F)F", "bond_dissociation_enthalpy_kj_per_mol": 299}
{"bond": "C-O", "radicals_formed": "CC([O])=O + [CH2]C(=O)ON=CC(F)(F)F", "bond_dissociation_enthalpy_kj_per_mol": 345}
{"bond": "C-C", "radicals_formed": "[CH2]OC(C)=O + O=[C]ON=CC(F)(F)F", "bond_dissociation_enthalpy_kj_per_mol": 375}
{"bond": "C-H", "radicals_formed": "CC(=O)O[CH]C(=O)ON=CC(F)(F)F + [H]", "bond_dissociation_enthalpy_kj_per_mol": 389}
{"bond": "C-C", "radicals_formed": "[CH3] + O=[C]OCC(=O)ON=CC(F)(F)F", "bond_dissociation_enthalpy_kj_per_mol": 405}
{"bond": "C-C", "radicals_formed": "[CH]=NOC(=O)COC(C)=O + F[C](F)F", "bond_dissociation_enthalpy_kj_per_mol": 411}
{"bond": "C-H", "radicals_formed": "[CH2]C(=O)OCC(=O)ON=CC(F)(F)F + [H]", "bond_dissociation_enthalpy_kj_per_mol": 414}
{"bond": "C-O", "radicals_formed": "C[C]=O + [O]CC(=O)ON=CC(F)(F)F", "bond_dissociation_enthalpy_kj_per_mol": 428}
{"bond": "C-H", "radicals_formed": "CC(=O)OCC(=O)ON=[C]C(F)(F)F + [H]", "bond_dissociation_enthalpy_kj_per_mol": 453}
{"bond": "C-F", "radicals_formed": "CC(=O)OCC(=O)ON=C[C](F)F + [F]", "bond_dissociation_enthalpy_kj_per_mol": 478}